Geometry and vibrations, computed (isolated molecules, Å, at the energy minimum)

CCOc1cccc(/N=C\[C@]2(CNc3cccc(N)c3)CO2)c1, C18H21N3O2

Harmonic vibrations (cm^-1): 16, 29, 45, 59, 71, 74, 104, 125, 135, 181, 189, 201, 228, 230, 236, 245, 282, 304, 319, 346, 355, 370, 403, 428, 449, 460, 466, 490, 515, 518, 536, 556, 570, 582, 601, 628, 643, 686, 698, 710, 720, 752, 770, 774, 804, 817, 841, 842, 849, 869, 889, 897, 913, 941, 952, 972, 973, 987, 988, 1007, 1013, 1064, 1083, 1096, 1099, 1123, 1129, 1133, 1152, 1166, 1175, 1179, 1183, 1203, 1240, 1254, 1276, 1288, 1298, 1321, 1333, 1352, 1355, 1356, 1367, 1396, 1405, 1415, 1426, 1471, 1489, 1492, 1500, 1512, 1522, 1523, 1528, 1529, 1562, 1636, 1641, 1646, 1655, 1670, 1704, 3045, 3046, 3048, 3106, 3110, 3115, 3127, 3134, 3145, 3173, 3182, 3183, 3189, 3198, 3204, 3207, 3212, 3221, 3558, 3618, 3668
Zero-point energy: 958 kJ/mol
Entropy at 298.15 K (vibrations below 60 cm^-1 counted as 60): 624.4 J/(mol K)
Rotational constants (GHz): 0.316, 0.256, 0.187

44
CCOc1cccc(/N=C\[C@]2(CNc3cccc(N)c3)CO2)c1
C 0.1999 -0.0359 2.6832
H -3.6847 0.0080 -2.6603
H 1.2420 -1.6352 0.4802
C -1.4715 -1.7492 -0.0313
C -3.0662 -0.4812 -1.9210
H 0.1160 -3.7778 -0.3398
O -0.0005 -2.3872 -1.8617
H 1.0635 0.3941 2.1921
C 2.0188 3.0841 0.5862
H 2.3384 -3.0220 0.4913
C 0.7816 -3.1830 -0.9683
C 0.8881 2.2719 0.4239
H -1.6134 -1.1618 -3.3634
N -3.0111 -1.0812 1.7195
H -2.1896 2.1799 1.6992
C -2.6344 -1.0810 0.3575
C 3.0933 1.9918 -1.2848
H 2.0299 3.8350 1.3651
H 3.9647 3.5738 -0.1390
O -0.5087 0.8478 3.5563
H -1.5851 1.2281 0.3665
H -2.6116 -0.5107 3.6152
H 2.4274 -1.8124 -0.8047
C -1.1119 -1.7751 -1.3768
H 0.3068 -1.0485 3.0546
C -3.4520 -0.4665 -0.5844
C -1.3265 1.6081 1.3511
H 2.4878 0.4025 -3.2520
H 0.0255 0.6598 -0.7309
H -4.3600 0.0240 -0.2653
H 0.0214 2.9697 2.1122
N 1.9880 0.1650 -2.4121
C 1.9766 1.1708 -1.4442
C 1.7547 -2.3604 -0.1492
C 3.0995 2.9380 -0.2678
C 0.8802 1.3079 -0.5870
C -2.3177 -0.4377 2.5698
C -1.1362 0.4543 2.3280
H 1.0938 -0.2569 -2.6062
H -0.8750 -2.2326 0.7265
H 3.9473 1.8750 -1.9377
H 1.3221 -3.8655 -1.6201
N -0.2051 2.4975 1.2534
C -1.9061 -1.1253 -2.3239

ON[C@H]1CC[C@H](O)CCN1, C6H14N2O2

Harmonic vibrations (cm^-1): 66, 112, 164, 229, 248, 257, 274, 297, 336, 342, 377, 435, 502, 542, 567, 609, 744, 764, 862, 879, 913, 917, 956, 1023, 1037, 1044, 1067, 1083, 1096, 1114, 1175, 1193, 1199, 1252, 1273, 1291, 1312, 1333, 1349, 1363, 1374, 1394, 1398, 1409, 1426, 1432, 1475, 1478, 1492, 1495, 1510, 1519, 3005, 3018, 3020, 3026, 3034, 3043, 3080, 3082, 3086, 3095, 3458, 3562, 3823, 3839
Zero-point energy: 563 kJ/mol
Entropy at 298.15 K (vibrations below 60 cm^-1 counted as 60): 408.4 J/(mol K)
Rotational constants (GHz): 2.958, 0.763, 0.659

24
ON[C@H]1CC[C@H](O)CCN1
H 0.1148 -2.7472 0.1124
N -1.3663 1.1068 -1.7768
H 2.5696 0.5079 1.2412
H 1.7177 -2.0225 2.3529
H 2.0029 -1.2222 -0.3129
H 1.0481 1.3098 -0.6344
H 0.9634 2.2564 0.8378
O -2.3542 2.1393 -1.5952
H -2.3560 0.1251 -0.2059
O 2.1213 -2.0893 1.4842
C 0.0264 -1.6828 0.3306
H -1.3428 -1.6422 -1.3353
H 1.1255 0.2106 2.2102
C -1.3309 0.3297 -0.5299
C 0.7335 1.2791 0.4148
H -1.7750 0.5149 -2.4956
H 0.1511 -0.7762 -1.6131
C -0.6181 -0.9790 -0.8617
C 1.5163 0.2261 1.1882
H -1.8822 2.9309 -1.8603
H -0.5980 -1.5778 1.2209
C 1.4385 -1.1835 0.6227
N -0.7053 1.0571 0.5428
H -1.2003 1.9288 0.6626

NS(=O)(=O)[C@H]1CCC[C@H]2CCCC[C@H]21, C10H19NO2S

Harmonic vibrations (cm^-1): 62, 90, 125, 156, 172, 201, 222, 246, 264, 296, 325, 333, 371, 388, 432, 450, 473, 503, 512, 578, 606, 634, 653, 770, 784, 812, 855, 862, 876, 889, 907, 913, 952, 981, 999, 1008, 1042, 1059, 1067, 1090, 1100, 1110, 1124, 1152, 1173, 1178, 1187, 1220, 1233, 1268, 1284, 1295, 1301, 1324, 1333, 1340, 1360, 1366, 1374, 1381, 1385, 1390, 1395, 1401, 1412, 1422, 1485, 1489, 1496, 1497, 1499, 1508, 1512, 1592, 2993, 3020, 3020, 3021, 3029, 3031, 3036, 3041, 3046, 3055, 3065, 3075, 3077, 3082, 3085, 3100, 3106, 3534, 3646
Zero-point energy: 769 kJ/mol
Entropy at 298.15 K (vibrations below 60 cm^-1 counted as 60): 468.4 J/(mol K)
Rotational constants (GHz): 1.078, 0.460, 0.379

33
NS(=O)(=O)[C@H]1CCC[C@H]2CCCC[C@H]21
C 0.5615 -2.6304 -0.2757
H 0.4906 -2.8452 -1.3464
H 1.3516 -0.0875 1.8106
C -0.9462 0.9820 -0.3573
H -0.4314 -1.3610 1.1516
H 1.6644 1.0376 -0.9991
C 1.5580 0.7136 1.0975
H -4.0833 2.2069 -0.2014
H 2.5923 1.0220 1.2649
H 2.3756 -1.1236 -1.7259
H 0.2800 -3.5439 0.2491
H -0.0956 -0.4155 -1.7252
H 3.3960 -0.6484 -0.3780
H -1.4288 -1.8061 -0.2114
C 1.4163 0.2002 -0.3359
H -0.6756 1.7874 -1.0469
H -3.5724 2.3847 -1.7886
S -2.6396 0.6335 -0.7914
C 0.6127 1.8788 1.3662
C 1.9959 -2.2417 0.0608
N -3.3073 2.1435 -0.8444
C 2.3798 -0.9457 -0.6465
C -0.8350 1.4943 1.0742
C -0.4180 -1.5122 0.0696
H 0.7033 2.2146 2.3998
O -2.6474 0.1039 -2.1209
H 2.0969 -2.1226 1.1426
H -1.4921 2.3541 1.2088
H 2.6827 -3.0378 -0.2301
O -3.2762 -0.0614 0.2856
H 0.8933 2.7247 0.7313
H -1.1696 0.7187 1.7638
C -0.0326 -0.2174 -0.6512